## Computed geometry and vibrations (gas phase, Å, at the energy minimum)

### CC(C)(C[N+](=O)[O-])c1cc2cccnc2nc1Cc1ccccc1, C19H19N3O2

Harmonic vibrations (cm^-1): 26, 31, 43, 59, 62, 72, 93, 140, 166, 184, 201, 210, 220, 241, 252, 286, 327, 332, 351, 375, 388, 413, 418, 453, 484, 491, 497, 513, 527, 560, 574, 598, 616, 626, 636, 682, 710, 716, 749, 779, 788, 799, 818, 825, 844, 865, 870, 916, 929, 942, 945, 949, 967, 972, 982, 999, 999, 1002, 1011, 1018, 1045, 1051, 1052, 1075, 1105, 1148, 1164, 1173, 1179, 1206, 1209, 1215, 1224, 1239, 1259, 1270, 1295, 1303, 1342, 1345, 1366, 1370, 1377, 1398, 1411, 1414, 1436, 1452, 1476, 1478, 1487, 1493, 1500, 1504, 1506, 1519, 1526, 1533, 1593, 1604, 1631, 1645, 1650, 1657, 3040, 3050, 3067, 3114, 3118, 3120, 3133, 3143, 3164, 3169, 3171, 3178, 3181, 3192, 3202, 3206, 3208, 3211, 3213
Zero-point energy: 917.2 kJ/mol
Entropy at 298.15 K (vibrations below 60 cm^-1 counted as 60): 612.4 J/(mol K)
Rotational constants (GHz): 0.317, 0.193, 0.132

43
C19H19N3O2
C -1.14 1.21 -2.88
C -0.09 1.05 -1.77
C 1.28 1.25 -2.45
C -0.40 2.11 -0.69
N 0.11 3.45 -1.09
O -0.60 4.15 -1.79
O 1.23 3.75 -0.71
C -0.14 -0.33 -1.11
C -1.00 -1.29 -1.61
C -1.02 -2.59 -1.08
C -1.88 -3.61 -1.55
C -1.81 -4.85 -0.96
C -0.88 -5.05 0.09
N -0.07 -4.13 0.55
C -0.13 -2.90 -0.03
N 0.72 -1.96 0.46
C 0.71 -0.74 -0.02
C 1.68 0.17 0.71
C 1.16 0.69 2.03
C 1.40 2.02 2.38
C 0.96 2.53 3.60
C 0.28 1.71 4.49
C 0.04 0.38 4.15
C 0.48 -0.13 2.94
H -0.95 0.52 -3.70
H -1.10 2.22 -3.26
H -2.15 1.04 -2.50
H 1.42 0.46 -3.18
H 1.31 2.21 -2.97
H 2.12 1.22 -1.76
H 0.05 1.90 0.27
H -1.48 2.21 -0.57
H -1.67 -1.07 -2.42
H -2.57 -3.40 -2.35
H -2.44 -5.66 -1.28
H -0.82 -6.02 0.56
H 2.57 -0.43 0.89
H 1.99 1.02 0.11
H 1.92 2.67 1.68
H 1.15 3.56 3.85
H -0.07 2.10 5.44
H -0.48 -0.27 4.84
H 0.31 -1.17 2.69

### CC(C)(C[N+](=O)[O-])c1cccc(S(N)(=O)=O)c1N[C@H]1CCSC1, C14H21N3O4S2

Harmonic vibrations (cm^-1): 26, 33, 49, 66, 74, 83, 90, 96, 138, 152, 160, 176, 194, 202, 218, 230, 249, 282, 292, 318, 330, 347, 358, 382, 394, 397, 427, 444, 460, 487, 496, 512, 523, 548, 567, 572, 600, 605, 631, 669, 697, 719, 755, 762, 772, 782, 800, 811, 845, 870, 879, 886, 903, 911, 944, 947, 950, 977, 997, 1010, 1011, 1039, 1049, 1076, 1095, 1120, 1127, 1132, 1139, 1165, 1182, 1205, 1210, 1220, 1229, 1237, 1252, 1264, 1280, 1285, 1300, 1309, 1333, 1355, 1371, 1408, 1410, 1415, 1425, 1442, 1460, 1469, 1478, 1485, 1496, 1501, 1503, 1515, 1516, 1526, 1540, 1606, 1613, 1620, 1634, 3044, 3045, 3050, 3059, 3075, 3103, 3116, 3118, 3121, 3123, 3126, 3132, 3137, 3144, 3202, 3209, 3220, 3236, 3448, 3598, 3616
Zero-point energy: 939.4 kJ/mol
Entropy at 298.15 K (vibrations below 60 cm^-1 counted as 60): 650.6 J/(mol K)
Rotational constants (GHz): 0.276, 0.202, 0.136

44
C14H21N3O4S2
C -2.52 0.57 1.18
C -2.15 -0.47 0.10
C -3.35 -1.42 0.01
C -1.97 0.14 -1.31
N -2.90 1.27 -1.53
O -2.49 2.39 -1.22
O -4.02 1.03 -1.96
C -0.85 -1.19 0.50
C -0.90 -2.57 0.73
C 0.20 -3.29 1.18
C 1.37 -2.62 1.48
C 1.45 -1.24 1.26
S 2.96 -0.50 1.84
N 2.50 0.85 2.65
O 3.51 -1.38 2.82
O 3.74 -0.10 0.72
C 0.38 -0.51 0.70
N 0.53 0.87 0.44
C 1.52 1.35 -0.55
C 1.81 0.42 -1.73
C 2.73 1.23 -2.62
S 2.04 2.92 -2.65
C 1.04 2.67 -1.15
H -2.63 0.04 2.13
H -3.48 1.04 0.94
H -1.80 1.37 1.33
H -3.19 -2.21 -0.72
H -4.23 -0.85 -0.30
H -3.57 -1.87 0.98
H -0.98 0.54 -1.48
H -2.20 -0.61 -2.07
H -1.82 -3.10 0.56
H 0.12 -4.35 1.34
H 2.22 -3.12 1.91
H 1.80 1.37 2.12
H 2.17 0.60 3.57
H -0.36 1.31 0.26
H 2.47 1.54 -0.06
H 2.29 -0.50 -1.40
H 0.89 0.17 -2.26
H 3.74 1.25 -2.21
H 2.77 0.85 -3.64
H 1.20 3.50 -0.47
H -0.02 2.63 -1.42

### CC(C)(C[N+](=O)[O-])c1ncnc2c1C[C@H](/C=N/O)CC2, C13H18N4O3

Harmonic vibrations (cm^-1): 25, 38, 40, 70, 94, 108, 113, 150, 173, 188, 204, 235, 248, 258, 264, 305, 310, 334, 343, 362, 388, 396, 407, 438, 480, 496, 516, 530, 562, 594, 609, 630, 656, 737, 747, 799, 833, 851, 887, 894, 916, 923, 946, 959, 966, 970, 985, 989, 1002, 1031, 1045, 1068, 1106, 1139, 1158, 1179, 1181, 1194, 1200, 1240, 1262, 1271, 1281, 1286, 1301, 1319, 1333, 1343, 1368, 1378, 1386, 1402, 1404, 1412, 1420, 1432, 1443, 1459, 1473, 1478, 1485, 1498, 1501, 1505, 1519, 1525, 1593, 1605, 1616, 1702, 2994, 3033, 3035, 3037, 3050, 3060, 3086, 3091, 3102, 3108, 3112, 3116, 3127, 3131, 3166, 3180, 3187, 3844
Zero-point energy: 819.2 kJ/mol
Entropy at 298.15 K (vibrations below 60 cm^-1 counted as 60): 581.8 J/(mol K)
Rotational constants (GHz): 0.540, 0.219, 0.176

38
C13H18N4O3
C 1.92 1.02 0.98
C 0.86 1.89 0.27
C -0.10 2.48 1.32
C 1.54 3.11 -0.36
N 2.45 2.81 -1.51
O 2.85 3.79 -2.13
O 2.76 1.66 -1.75
C 0.03 1.16 -0.78
N -0.24 1.90 -1.87
C -0.96 1.34 -2.83
N -1.45 0.11 -2.84
C -1.22 -0.62 -1.74
C -0.50 -0.14 -0.65
C -0.32 -0.99 0.59
C -1.30 -2.15 0.65
C -1.03 -3.07 1.80
N -0.05 -2.86 2.59
O 0.01 -3.86 3.57
C -1.28 -2.91 -0.67
C -1.81 -2.01 -1.77
H 1.48 0.41 1.76
H 2.45 0.38 0.28
H 2.65 1.68 1.46
H -0.82 3.15 0.85
H -0.64 1.69 1.84
H 0.47 3.05 2.07
H 0.82 3.81 -0.76
H 2.16 3.61 0.37
H -1.16 1.95 -3.70
H -0.42 -0.39 1.48
H 0.70 -1.40 0.61
H -2.31 -1.75 0.79
H -1.67 -3.93 1.94
H 0.77 -3.59 4.09
H -1.88 -3.82 -0.61
H -0.25 -3.21 -0.89
H -2.89 -1.90 -1.68
H -1.62 -2.42 -2.76